Deprotonation enthalpies, calculated (isolated molecules, 298.15 K, ±3 kJ/mol)

COC(=O)c1ccc2ccc(CO)cc2n1

ion formed: atom, deprotonation enthalpy (kJ/mol)
COC(=O)c1ccc2ccc(C[O-])cc2n1: O, 1517

COC(=O)c1ccc2ccc(N)cc2n1

COC(=O)c1ccc2ccc([NH-])cc2n1: N, 1474

COC(=O)c1ccc2ccc(NC(C)=O)cc2n1

COC(=O)c1ccc2ccc([N-]C(C)=O)cc2n1: N, 1425
[CH2-]C(=O)Nc1ccc2ccc(C(=O)OC)nc2c1: C, 1502

COC(=O)c1ccc2ccc(NC(C)=O)nc2c1

COC(=O)c1ccc2ccc([N-]C(C)=O)nc2c1: N, 1439
[CH2-]C(=O)Nc1ccc2ccc(C(=O)OC)cc2n1: C, 1497

COC(=O)c1ccc2ccc(OC(C)=O)nc2c1

[CH2-]C(=O)Oc1ccc2ccc(C(=O)OC)cc2n1: C, 1480